Enthalpies of isomers, computed (gas phase, 298.15 K)

**C8H17N (±0.8 kJ/mol)**

isomer,enthalpy above the lowest of these (kJ/mol)
CCC/N=C/CC(C)C,0
CCC/N=C\CC(C)C,13

**C6H6O2 (±1.5 kJ/mol)**

isomer,enthalpy above the lowest of these (kJ/mol)
C#C/C=C/C(=O)OC,0
C#CC(=O)CCC=O,17

**C7H7NO4 (±2 kJ/mol)**

isomer,enthalpy above the lowest of these (kJ/mol)
COC(=O)c1ccc(C(=O)O)[nH]1,0
CC(=O)Oc1cccnc1OO,326
O=[N+]([O-])Oc1ccc(CO)cc1,487

**C14H14BrNO (±3 kJ/mol)**

isomer,enthalpy above the lowest of these (kJ/mol)
Br[C@H](CCc1ccncc1)Oc1ccccc1,0
Br[C@H](CCOc1ccccc1)c1ccncc1,13
COc1ccc(C[C@H](Br)c2ccncc2)cc1,14

**C5H8N2O4 (±0.9 kJ/mol)**

isomer,enthalpy above the lowest of these (kJ/mol)
NC[C@H]1C[C@H]([N+](=O)[O-])OC1=O,0
NC[C@H]1C[C@@H]([N+](=O)[O-])OC1=O,9

**C12H15OP (±1 kJ/mol)**

isomer,enthalpy above the lowest of these (kJ/mol)
CC(=O)c1cccc(/C=C/P(C)C)c1,0
CC(=O)c1cccc(/C=C\P(C)C)c1,6